# Calculated bond dissociation enthalpies of NC(=O)CO[SiH2]O (gas phase, 298.15 K, machine-learned potential, ±1.8 kJ/mol)

bond: radicals formed; bond dissociation enthalpy (kJ/mol)
C-H: NC(=O)[CH]O[SiH2]O + hydrogen atom ([H]); 358
C-C: N[C]=O + [CH2]O[SiH2]O; 363
C-O: [CH2]C(N)=O + [O][SiH2]O; 396
Si-H: NC(=O)CO[SiH]O + hydrogen atom ([H]); 407
C-N: amino radical ([NH2]) + O=[C]CO[SiH2]O; 422
N-H: [NH]C(=O)CO[SiH2]O + hydrogen atom ([H]); 475
O-H: NC(=O)CO[SiH2][O] + hydrogen atom ([H]); 500
O-Si: NC(=O)C[O] + O[SiH2]; 508
O-Si: NC(=O)CO[SiH2] + hydroxyl radical ([OH]); 560